Bond dissociation enthalpy by substituent, calculated (gas phase, 298.15 K, ±0.5 kcal/mol)

substituent: molecule, product, bond dissociation enthalpy (kcal/mol)
mercapto: SCc1ccccc1, [CH2]S + [c]1ccccc1, 96.2
silyl: [SiH3]Cc1ccccc1, [CH2][SiH3] + [c]1ccccc1, 101.2
methylsulfonyl: CS(=O)(=O)Cc1ccccc1, [CH2]S(C)(=O)=O + [c]1ccccc1, 106.7
carboxymethyl: O=C(O)CCc1ccccc1, [CH2]CC(=O)O + [c]1ccccc1, 102.9
dimethylphosphino: CP(C)Cc1ccccc1, [CH2]P(C)C + [c]1ccccc1, 98.9

dimethylamino: CN(C)CNC(=O)c1ccccc1, CN(C)CNC(=O)c1cc[c]cc1 + [H], 112.9
hydroxy: O=C(NCO)c1ccccc1, O=C(NCO)c1cc[c]cc1 + [H], 112.9
aminomethyl: NCCNC(=O)c1ccccc1, NCCNC(=O)c1cc[c]cc1 + [H], 112.8
chloro: O=C(NCCl)c1ccccc1, O=C(NCCl)c1cc[c]cc1 + [H], 113.0
benzyl: O=C(NCCc1ccccc1)c1ccccc1, O=C(NCCc1ccccc1)c1cc[c]cc1 + [H], 112.8

dimethylamino: CN(C)CC(N)CC(=O)O, [CH2]N(C)C + N[CH]CC(=O)O, 76.6
cyano: N#CCC(N)CC(=O)O, [CH2]C#N + N[CH]CC(=O)O, 76.7
ethyl: CCCC(N)CC(=O)O, [CH2]CC + N[CH]CC(=O)O, 82.4
methyl: CCC(N)CC(=O)O, [CH2]C + N[CH]CC(=O)O, 82.2
cyclopropyl: NC(CC(=O)O)CC1CC1, N[CH]CC(=O)O + [CH2]C1CC1, 80.8